Reaction thermochemistry (calculated, isolated molecules, 298.15 K, machine-learned potential, ±3 kJ/mol)

| reaction | type | heat of reaction (kJ/mol) | ΔG (kJ/mol) | log10 K |
| --- | --- | --- | --- | --- |
| COC(=O)CC(O)CC(=O)CN(C)C ⇌ COC(=O)CC=CC(=O)CN(C)C + water, O | reverse of the addition of water to the C=C bond | 54 | 4 | -0.7 |